# Computed conformers (isolated molecules, atoms numbered as in the SMILES, hydrogens last, from a machine-learned potential, ±0.1 kcal/mol)

## OCCC/C(O)=C\Cc1ccccc1

| conformer | shape | relative energy (kcal/mol) |
| --- | --- | --- |
| 1 | H15-O1-C2-C3 -97°; O1-C2-C3-C4 67°; C2-C3-C4-C5 67°; C3-C4-C5-O6 57°; C4-C5-O6-H22 178° | 0.00 |
| 2 | H15-O1-C2-C3 -52°; O1-C2-C3-C4 -60°; C2-C3-C4-C5 176°; C3-C4-C5-O6 74°; C4-C5-O6-H22 -178° | 0.22 |
| 3 | H15-O1-C2-C3 -172°; O1-C2-C3-C4 -51°; C2-C3-C4-C5 -49°; C3-C4-C5-O6 82°; C4-C5-O6-H22 -13°; hydrogen bond O6-H···O1 1.95 Å | 0.55 |
| 4 | H15-O1-C2-C3 -172°; O1-C2-C3-C4 -52°; C2-C3-C4-C5 -49°; C3-C4-C5-O6 81°; C4-C5-O6-H22 -11°; hydrogen bond O6-H···O1 1.96 Å | 0.74 |
| 5 | H15-O1-C2-C3 79°; O1-C2-C3-C4 -71°; C2-C3-C4-C5 73°; C3-C4-C5-O6 60°; C4-C5-O6-H22 -177° | 1.54 |

## BrC=C=CCOc1ccccc1

| conformer | shape | relative energy (kcal/mol) |
| --- | --- | --- |
| 1 | C3-C4-C5-O6 129°; C4-C5-O6-C7 -76°; C5-O6-C7-C8 -5° | 0.00 |
| 2 | C3-C4-C5-O6 -128°; C4-C5-O6-C7 -177°; C5-O6-C7-C8 179° | 0.12 |
| 3 | C3-C4-C5-O6 0°; C4-C5-O6-C7 -77°; C5-O6-C7-C8 -179° | 0.22 |

## BrC=C=CCc1ccco1

| conformer | shape | relative energy (kcal/mol) |
| --- | --- | --- |
| 1 | C3-C4-C5-C6 -112°; C4-C5-C6-C7 23° | 0.00 |
| 2 | C3-C4-C5-C6 123°; C4-C5-C6-C7 -113° | 0.03 |
| 3 | C3-C4-C5-C6 123°; C4-C5-C6-C7 -111° | 0.05 |
| 4 | C3-C4-C5-C6 122°; C4-C5-C6-C7 112° | 0.05 |

17
BrC=C=CCc1ccco1 conformer 1, 0.00 kcal/mol
Br -1.166 2.760 -3.134
C -0.429 1.034 -3.407
C 0.163 0.387 -2.447
C 0.755 -0.251 -1.470
C 0.040 -1.164 -0.514
C 0.023 -0.585 0.859
C 0.144 0.678 1.338
C 0.003 0.582 2.762
C -0.191 -0.729 3.032
O -0.180 -1.461 1.883
H -0.552 0.665 -4.413
H 1.818 -0.102 -1.316
H -0.977 -1.345 -0.864
H 0.549 -2.129 -0.478
H 0.302 1.564 0.749
H 0.041 1.381 3.480
H -0.341 -1.284 3.939

17
BrC=C=CCc1ccco1 conformer 2, 0.03 kcal/mol
Br 4.260 -0.434 -2.971
C 2.717 0.514 -2.401
C 1.728 -0.081 -1.801
C 0.740 -0.678 -1.187
C 0.656 -0.825 0.313
C -0.591 -0.225 0.856
C -0.849 0.844 1.648
C -2.275 0.915 1.780
C -2.769 -0.115 1.055
O -1.757 -0.825 0.482
H 2.750 1.566 -2.631
H -0.079 -1.084 -1.769
H 0.684 -1.887 0.566
H 1.513 -0.346 0.783
H -0.116 1.499 2.084
H -2.849 1.632 2.339
H -3.763 -0.469 0.855

17
BrC=C=CCc1ccco1 conformer 3, 0.05 kcal/mol
Br -1.989 2.314 -3.332
C -1.492 2.957 -1.617
C -0.687 2.292 -0.842
C 0.104 1.611 -0.054
C -0.392 0.587 0.939
C 0.223 -0.747 0.710
C -0.259 -1.934 0.268
C 0.855 -2.836 0.237
C 1.925 -2.124 0.660
O 1.562 -0.844 0.954
H -1.935 3.908 -1.370
H 1.175 1.769 -0.108
H -0.153 0.926 1.949
H -1.473 0.492 0.864
H -1.279 -2.139 -0.004
H 0.855 -3.870 -0.059
H 2.961 -2.362 0.804

17
BrC=C=CCc1ccco1 conformer 4, 0.05 kcal/mol
Br 3.748 -2.930 -2.120
C 2.620 -2.477 -0.663
C 2.063 -1.306 -0.565
C 1.486 -0.136 -0.477
C 0.132 0.174 -1.067
C -0.836 0.637 -0.038
C -1.444 1.827 0.199
C -2.259 1.640 1.363
C -2.078 0.353 1.740
O -1.213 -0.276 0.900
H 2.498 -3.273 0.053
H 1.989 0.664 0.056
H 0.236 0.968 -1.807
H -0.251 -0.710 -1.577
H -1.329 2.723 -0.386
H -2.889 2.364 1.848
H -2.471 -0.243 2.542